# Bonds broken and formed, calculated (isolated molecules, 298.15 K, bond dissociation enthalpies in kJ/mol, from a machine-learned potential, ±1.9 kJ/mol)

CN(C)c1cnc[nH]1 + hydrogen, [H][H] -> methane, C + CNc1cnc[nH]1: ΔH -71.9 kJ/mol
  broken: C-N in CN(C)c1cnc[nH]1 259.0, H-H in hydrogen, [H][H] 435.4
  formed: C-H in methane, C 438.0, N-H in CNc1cnc[nH]1 328.3